## Conformers, calculated (gas phase, atoms numbered as in the SMILES, hydrogens last, machine-learned potential, ±0.4 kJ/mol)

### CNc1nnn(CCC[C@@H]2CC[C@@H]3NCCC[C@@H]3C2)n1

conformer	shape	energy above the lowest (kJ/mol)
1	C1-N2-C3-N4 -162°; N5-N6-C7-C8 -111°; N6-C7-C8-C9 55°; C7-C8-C9-C10 56°; C8-C9-C10-C11 -179°; C9 on C10 equatorial; N14 on C13 axial; C17 on C18 equatorial; C12 on C13 equatorial; C19 on C18 axial	0.00
2	C1-N2-C3-N4 -162°; N5-N6-C7-C8 -103°; N6-C7-C8-C9 -179°; C7-C8-C9-C10 59°; C8-C9-C10-C11 176°; C9 on C10 equatorial; N14 on C13 axial; C17 on C18 equatorial; C12 on C13 equatorial; C19 on C18 axial	5.09
3	C1-N2-C3-N4 21°; N5-N6-C7-C8 118°; N6-C7-C8-C9 -64°; C7-C8-C9-C10 169°; C8-C9-C10-C11 56°; C9 on C10 equatorial; N14 on C13 axial; C17 on C18 equatorial; C12 on C13 equatorial; C19 on C18 axial	5.94
4	C1-N2-C3-N4 -160°; N5-N6-C7-C8 114°; N6-C7-C8-C9 -52°; C7-C8-C9-C10 -87°; C8-C9-C10-C11 -179°; C9 on C10 equatorial; N14 on C13 axial; C17 on C18 equatorial; C12 on C13 equatorial; C19 on C18 axial	6.96
5	C1-N2-C3-N4 21°; N5-N6-C7-C8 -113°; N6-C7-C8-C9 56°; C7-C8-C9-C10 90°; C8-C9-C10-C11 -57°; C9 on C10 equatorial; N14 on C13 axial; C17 on C18 equatorial; C12 on C13 equatorial; C19 on C18 axial	9.37

### CNc1nnn(CCC[C@@H]2CC[C@@H]3NCCC[C@H]3C2)n1

conformer	shape	energy above the lowest (kJ/mol)
1	C1-N2-C3-N4 24°; N5-N6-C7-C8 -115°; N6-C7-C8-C9 65°; C7-C8-C9-C10 -74°; C8-C9-C10-C11 -64°	0.00
2	C1-N2-C3-N4 -19°; N5-N6-C7-C8 116°; N6-C7-C8-C9 -76°; C7-C8-C9-C10 68°; C8-C9-C10-C11 180°	0.17
3	C1-N2-C3-N4 22°; N5-N6-C7-C8 -110°; N6-C7-C8-C9 55°; C7-C8-C9-C10 59°; C8-C9-C10-C11 -180°	2.39
4	C1-N2-C3-N4 164°; N5-N6-C7-C8 57°; N6-C7-C8-C9 67°; C7-C8-C9-C10 -71°; C8-C9-C10-C11 -63°	3.41
5	C1-N2-C3-N4 162°; N5-N6-C7-C8 -111°; N6-C7-C8-C9 58°; C7-C8-C9-C10 173°; C8-C9-C10-C11 52°	6.99

### CNc1nnn(CCC[C@@H]2CC[C@H]3NCCC[C@@H]3C2)n1

conformer	shape	energy above the lowest (kJ/mol)
1	C1-N2-C3-N4 -20°; N5-N6-C7-C8 -110°; N6-C7-C8-C9 55°; C7-C8-C9-C10 57°; C8-C9-C10-C11 -178°; C9 on C10 equatorial; N14 on C13 equatorial; C17 on C18 equatorial; C12 on C13 equatorial; C19 on C18 equatorial	0.00
2	C1-N2-C3-N4 -162°; N5-N6-C7-C8 111°; N6-C7-C8-C9 -55°; C7-C8-C9-C10 -56°; C8-C9-C10-C11 -59°; C9 on C10 equatorial; N14 on C13 equatorial; C17 on C18 equatorial; C12 on C13 equatorial; C19 on C18 equatorial	1.45
3	C1-N2-C3-N4 20°; N5-N6-C7-C8 -113°; N6-C7-C8-C9 179°; C7-C8-C9-C10 -180°; C8-C9-C10-C11 -66°; C9 on C10 equatorial; N14 on C13 equatorial; C17 on C18 equatorial; C12 on C13 equatorial; C19 on C18 equatorial	4.39
4	C1-N2-C3-N4 20°; N5-N6-C7-C8 112°; N6-C7-C8-C9 -63°; C7-C8-C9-C10 179°; C8-C9-C10-C11 62°; C9 on C10 equatorial; N14 on C13 equatorial; C17 on C18 equatorial; C12 on C13 equatorial; C19 on C18 equatorial	4.80
5	C1-N2-C3-N4 19°; N5-N6-C7-C8 113°; N6-C7-C8-C9 -60°; C7-C8-C9-C10 -178°; C8-C9-C10-C11 64°; C9 on C10 equatorial; N14 on C13 equatorial; C17 on C18 equatorial; C12 on C13 equatorial; C19 on C18 equatorial	4.85

### CNc1nnn(CCC[C@@H]2CC[C@H]3NCCC[C@H]3C2)n1

conformer	shape	energy above the lowest (kJ/mol)
1	C1-N2-C3-N4 16°; N5-N6-C7-C8 115°; N6-C7-C8-C9 -67°; C7-C8-C9-C10 78°; C8-C9-C10-C11 -179°	0.00
2	C1-N2-C3-N4 -14°; N5-N6-C7-C8 62°; N6-C7-C8-C9 64°; C7-C8-C9-C10 -77°; C8-C9-C10-C11 -67°	3.78
3	C1-N2-C3-N4 -160°; N5-N6-C7-C8 119°; N6-C7-C8-C9 -60°; C7-C8-C9-C10 180°; C8-C9-C10-C11 -57°	6.01
4	C1-N2-C3-N4 20°; N5-N6-C7-C8 111°; N6-C7-C8-C9 -56°; C7-C8-C9-C10 -59°; C8-C9-C10-C11 -55°	7.80
5	C1-N2-C3-N4 162°; N5-N6-C7-C8 114°; N6-C7-C8-C9 -58°; C7-C8-C9-C10 -82°; C8-C9-C10-C11 -171°	10.09